Tautomers (calculated, isolated molecules, 298.15 K, ±3 kJ/mol)

| tautomer A | tautomer B | ΔH (A to B) (kJ/mol) | ΔG (A to B) (kJ/mol) |
| --- | --- | --- | --- |
| c1ccc(=Nc2cccc3c[nH]cc23)[nH]c1 | c1ccc(Nc2cccc3c[nH]cc23)nc1 | -45 | -44 |
| c1ccc2c(c1)CNCC2CSc1cc2c[nH]ccc-2n1 | c1ccc2c(c1)CNCC2CSc1cc2cnccc2[nH]1 | -49 | -46 |